Conformers (computed, gas phase, atoms numbered as in the SMILES, hydrogens last, from a machine-learned potential, ±0.1 kcal/mol):

OCC[C@H]1CC[C@@H]1C1CCC1

conformer: shape, energy above the lowest (kcal/mol)
1: H12-O1-C2-C3 -177°; O1-C2-C3-C4 64°; C2-C3-C4-C5 69°; C6-C7-C8-C9 75°, 0.00
2: H12-O1-C2-C3 -64°; O1-C2-C3-C4 -57°; C2-C3-C4-C5 -173°; C6-C7-C8-C9 66°, 0.08
3: H12-O1-C2-C3 64°; O1-C2-C3-C4 62°; C2-C3-C4-C5 70°; C6-C7-C8-C9 75°, 0.13
4: H12-O1-C2-C3 59°; O1-C2-C3-C4 -178°; C2-C3-C4-C5 -176°; C6-C7-C8-C9 65°, 0.51
5: H12-O1-C2-C3 179°; O1-C2-C3-C4 -179°; C2-C3-C4-C5 69°; C6-C7-C8-C9 -52°, 0.64

NN(Cc1ccncc1)C(F)(F)F

1: H14-N1-N2-C3 -86°; N1-N2-C3-C4 -71°; N2-C3-C4-C5 -41°; N1-N2-C10-F11 56°, 0.00
2: H14-N1-N2-C3 153°; N1-N2-C3-C4 61°; N2-C3-C4-C5 -85°; N1-N2-C10-F11 62°, 0.19
3: H14-N1-N2-C3 -36°; N1-N2-C3-C4 -69°; N2-C3-C4-C5 -49°; N1-N2-C10-F11 -63°, 0.20
4: H14-N1-N2-C3 -86°; N1-N2-C3-C4 -149°; N2-C3-C4-C5 -142°; N1-N2-C10-F11 -58°, 1.26
5: H14-N1-N2-C3 80°; N1-N2-C3-C4 58°; N2-C3-C4-C5 -92°; N1-N2-C10-F11 63°, 1.74

C[C@H](c1[nH]nnc1N(C)O)[C@]12CCCC[C@H]1CNCC2

1: C1-C2-C3-N4 -40°; N6-C7-N8-C9 8°; C7-N8-O10-H29 136°; C1-C2-C11-C12 -48°, 0.00
2: C1-C2-C3-N4 -62°; N6-C7-N8-C9 62°; C7-N8-O10-H29 52°; C1-C2-C11-C12 49°, 0.03
3: C1-C2-C3-N4 139°; N6-C7-N8-C9 -60°; C7-N8-O10-H29 -53°; C1-C2-C11-C12 -48°, 0.55
4: C1-C2-C3-N4 -45°; N6-C7-N8-C9 7°; C7-N8-O10-H29 -62°; C1-C2-C11-C12 -153°; C2 on C11 equatorial; C20 on C11 axial; C17 on C16 equatorial; C2 on C11 axial; C12 on C11 equatorial; C15 on C16 axial, 0.69
5: C1-C2-C3-N4 -48°; N6-C7-N8-C9 -6°; C7-N8-O10-H29 -134°; C1-C2-C11-C12 -102°; hydrogen bond N4-H···N18 2.13 Å, 1.66